A relaxed molecule: calculated positions (Å); atoms in no particular order

atom x y z
H1 -1.562 1.289 1.861
H2 1.935 -0.311 1.217
N3 0.756 2.052 1.299
H4 -1.876 2.517 3.037
C5 0.177 -3.299 -2.155
N6 -1.324 2.173 2.275
H7 1.701 2.395 1.315
C8 -0.919 0.060 -1.347
S9 0.478 3.901 3.157
C10 0.854 -1.259 -0.376
H11 1.229 -3.121 -2.382
H12 -1.156 2.039 -0.564
C13 1.142 -0.206 0.490
H14 -0.259 -3.925 -2.926
H15 -1.712 0.146 -2.075
H16 1.435 -2.165 -0.315
O17 -0.560 -2.091 -2.171
C18 -0.058 2.646 2.206
C19 -0.609 1.109 -0.501
H20 0.092 -3.800 -1.189
C21 -0.186 -1.128 -1.292
C22 0.421 0.978 0.436

SMILES: COc1ccc(NC(N)=S)cc1